**Proton affinities, calculated (gas phase, 298.15 K, machine-learned potential, ±1.9 kJ/mol)**

NCN(B(O)O)C(=O)O

ion formed: atom, proton affinity (kJ/mol)
- [NH3+]CN(B(O)O)C(=O)O: N, 914
- NCN(B(O)O)C(O)=[OH+]: O, 811

NCNC(=O)O

- [NH3+]CNC(=O)O: N, 908
- NCNC(O)=[OH+]: O, 889

O=C(O)CNC(=O)O

- O=C(O)CNC(O)=[OH+]: O, 859

O=C(O)N(CF)B(O)O

- OB(O)N(CF)C(O)=[OH+]: O, 830

O=C(O)N(CO)[N+](=O)[O-]

- O=[N+]([O-])N(CO)C(O)=[OH+]: O, 788

O=C(O)N(F)[SiH3]

- O=C([OH2+])N(F)[SiH3]: O, 696

O=C(O)N(O)B(O)O

- OB(O)N(O)C(O)=[OH+]: O, 836
- O=C([OH2+])N(O)B(O)O: O, 730